**Calculated effects of one substituent (isolated molecules, 298.15 K, ±2 kJ/mol)**

Bond dissociation enthalpy:

substituent: molecule; product; bond dissociation enthalpy (kJ/mol)
2-furyl: C#CCNC(=O)Nc1ccco1; C#CCN[C]=O + [NH]c1ccco1; 293.9
allyl: C#CCNC(=O)NCC=C; C#CCN[C]=O + C=CC[NH]; 395.1
4-fluorophenyl: C#CCNC(=O)Nc1ccc(F)cc1; C#CCN[C]=O + [NH]c1ccc(F)cc1; 335.1
fluoromethyl: C#CCNC(=O)NCF; C#CCN[C]=O + [NH]CF; 394.5
carboxymethyl: C#CCNC(=O)NCC(=O)O; C#CCN[C]=O + [NH]CC(=O)O; 395.8
methylsulfonyl: C#CCNC(=O)NS(C)(=O)=O; C#CCN[C]=O + CS([NH])(=O)=O; 399.5
H: C#CCNC(N)=O; C#CCN[C]=O + [NH2]; 405.7

Deprotonation enthalpy:

substituent: molecule; product; deprotonation enthalpy (kJ/mol)
carboxy: CCC(Cl)C(=O)O; CC[C-](Cl)C(=O)O; 1503.7
acetyl: CCC(Cl)C(C)=O; CC[C-](Cl)C(C)=O; 1498.4
nitro: CCC(Cl)[N+](=O)[O-]; CC[C-](Cl)[N+](=O)[O-]; 1459.5
methoxycarbonyl: CCC(Cl)C(=O)OC; CC[C-](Cl)C(=O)OC; 1518.8
cyano: CCC(Cl)C#N; CC[C-](Cl)C#N; 1515.5
formyl: CCC(Cl)C=O; CC[C-](Cl)C=O; 1483.2
methylsulfonyl: CCC(Cl)S(C)(=O)=O; CC[C-](Cl)S(C)(=O)=O; 1505.4
carbamoyl: CCC(Cl)C(N)=O; CC[C-](Cl)C(N)=O; 1533.0

Proton affinity:

substituent: molecule; product; proton affinity (kJ/mol)
2-hydroxyethyl: CC(=O)OOC(=O)CCCO; CC(=O)OOC(=[OH+])CCCO; 873.3
4-methoxyphenyl: COc1ccc(CC(=O)OOC(C)=O)cc1; COc1ccc(CC(=[OH+])OOC(C)=O)cc1; 839.2
4-cyanophenyl: CC(=O)OOC(=O)Cc1ccc(C#N)cc1; CC(=O)OOC(=[OH+])Cc1ccc(C#N)cc1; 794.1
vinyl: C=CCC(=O)OOC(C)=O; C=CCC(=[OH+])OOC(C)=O; 810.6
methylthio: CSCC(=O)OOC(C)=O; CSCC(=[OH+])OOC(C)=O; 821.0
phenoxy: CC(=O)OOC(=O)COc1ccccc1; CC(=O)OOC(=[OH+])COc1ccccc1; 814.5
benzyl: CC(=O)OOC(=O)CCc1ccccc1; CC(=O)OOC(=[OH+])CCc1ccccc1; 837.6
propynyl: CC#CCC(=O)OOC(C)=O; CC#CCC(=[OH+])OOC(C)=O; 820.6
methoxy: COCC(=O)OOC(C)=O; COCC(=[OH+])OOC(C)=O; 819.0
H: CC(=O)OOC(C)=O; CC(=O)OOC(C)=[OH+]; 792.1
oxiranyl: CC(=O)OOC(=O)CC1CO1; CC(=O)OOC(=[OH+])CC1CO1; 845.5
formyl: CC(=O)OOC(=O)CC=O; CC(=O)OOC(=[OH+])CC=O; 820.3
cyano: CC(=O)OOC(=O)CC#N; CC(=O)OOC(=[OH+])CC#N; 751.8
4-chlorophenyl: CC(=O)OOC(=O)Cc1ccc(Cl)cc1; CC(=O)OOC(=[OH+])Cc1ccc(Cl)cc1; 815.9
4-(trifluoromethyl)phenyl: CC(=O)OOC(=O)Cc1ccc(C(F)(F)F)cc1; CC(=O)OOC(=[OH+])Cc1ccc(C(F)(F)F)cc1; 804.3
carboxymethyl: CC(=O)OOC(=O)CCC(=O)O; CC(=O)OOC(=[OH+])CCC(=O)O; 860.2
fluoro: CC(=O)OOC(=O)CF; CC(=O)OOC(=[OH+])CF; 775.5
allyl: C=CCCC(=O)OOC(C)=O; C=CCCC(=[OH+])OOC(C)=O; 829.9
propargyl: C#CCCC(=O)OOC(C)=O; C#CCCC(=[OH+])OOC(C)=O; 824.2
4-nitrophenyl: CC(=O)OOC(=O)Cc1ccc([N+](=O)[O-])cc1; CC(=O)OOC(=[OH+])Cc1ccc([N+](=O)[O-])cc1; 792.1